Enthalpies of homolysis (computed, gas phase, 298.15 K, ±0.5 kcal/mol)

[N-]=[N+]=NCc1cccs1:

bond	radicals formed	enthalpy of homolysis (kcal/mol)
C-H	[N-]=[N+]=NCc1cc[c]s1 + hydrogen atom, [H]	117.7
C-H	[N-]=[N+]=NCc1c[c]cs1 + hydrogen atom, [H]	115.8
C-H	[N-]=[N+]=NCc1[c]ccs1 + hydrogen atom, [H]	115.7
C-C	[CH2]N=[N+]=[N-] + [c]1cccs1	99.0
C-H	[N-]=[N+]=N[CH]c1cccs1 + hydrogen atom, [H]	80.3
C-N	[N]=[N+]=[N-] + [CH2]c1cccs1	56.8

C#CCNC(=O)NC:

bond	radicals formed	enthalpy of homolysis (kcal/mol)
C-H	[C]#CCNC(=O)NC + hydrogen atom, [H]	133.0
C-C	[C]#C + [CH2]NC(=O)NC	116.1
N-H	C#CC[N]C(=O)NC + hydrogen atom, [H]	101.6
N-H	C#CCNC(=O)[N]C + hydrogen atom, [H]	101.3
C-N	C#CCN[C]=O + C[NH]	93.8
C-H	C#CCNC(=O)N[CH2] + hydrogen atom, [H]	93.7
C-N	C#CC[NH] + CN[C]=O	93.5
C-N	C#CCNC([NH])=O + methyl radical, [CH3]	89.5
C-H	C#C[CH]NC(=O)NC + hydrogen atom, [H]	82.0
C-N	C#C[CH2] + CNC([NH])=O	76.7

C#CCNC(=O)NCBr:

bond	radicals formed	enthalpy of homolysis (kcal/mol)
C-H	[C]#CCNC(=O)NCBr + hydrogen atom, [H]	133.5
C-C	[C]#C + [CH2]NC(=O)NCBr	117.0
N-H	C#CC[N]C(=O)NCBr + hydrogen atom, [H]	105.0
N-H	C#CCNC(=O)[N]CBr + hydrogen atom, [H]	104.0
C-H	C#CCNC(=O)N[CH]Br + hydrogen atom, [H]	96.9
C-N	C#CC[NH] + O=[C]NCBr	96.4
C-N	C#CCN[C]=O + [NH]CBr	95.0
C-N	C#CCNC([NH])=O + [CH2]Br	91.9
C-H	C#C[CH]NC(=O)NCBr + hydrogen atom, [H]	83.2
C-N	C#C[CH2] + [NH]C(=O)NCBr	78.8
C-Br	C#CCNC(=O)N[CH2] + bromine atom, [Br]	65.6

C#CCNC(=O)NCC(=O)OC:

bond	radicals formed	enthalpy of homolysis (kcal/mol)
C-H	[C]#CCNC(=O)NCC(=O)OC + hydrogen atom, [H]	133.0
C-C	[C]#C + [CH2]NC(=O)NCC(=O)OC	116.4
N-H	C#CCNC(=O)[N]CC(=O)OC + hydrogen atom, [H]	104.5
N-H	C#CC[N]C(=O)NCC(=O)OC + hydrogen atom, [H]	102.7
C-O	C#CCNC(=O)NC[C]=O + methoxy radical, C[O]	102.2
C-H	C#CCNC(=O)NCC(=O)O[CH2] + hydrogen atom, [H]	99.9
C-N	C#CCN[C]=O + COC(=O)C[NH]	94.7
C-N	C#CC[NH] + COC(=O)CN[C]=O	94.5
C-O	C#CCNC(=O)NCC([O])=O + methyl radical, [CH3]	89.4
C-C	C#CCNC(=O)N[CH2] + CO[C]=O	87.5
C-N	C#CCNC([NH])=O + [CH2]C(=O)OC	87.4
C-H	C#CCNC(=O)N[CH]C(=O)OC + hydrogen atom, [H]	83.6
C-H	C#C[CH]NC(=O)NCC(=O)OC + hydrogen atom, [H]	81.9
C-N	C#C[CH2] + COC(=O)CNC([NH])=O	77.7